## Electron affinities of radicals (calculated, isolated molecules, 298.15 K, from a machine-learned potential, ±0.02 eV)

radical,anion,electron affinity (eV)
C=Cc1cnnc([O])n1,C=Cc1cnnc([O-])n1,3.205